## Bond dissociation enthalpies, calculated (gas phase, 298.15 K, some bonds left out, from a machine-learned potential, ±0.5 kcal/mol)

### Fc1ccc(-c2ccccc2)cn1

bond: radicals formed | bond dissociation enthalpy (kcal/mol)
C-F: fluorine atom ([F]) + [c]1ccc(-c2ccccc2)cn1 | 126.4
C-C: Fc1cc[c]cn1 + phenyl radical ([c]1ccccc1) | 119.6
C-H: Fc1[c]cc(-c2ccccc2)cn1 + hydrogen atom ([H]) | 114.8
C-H: Fc1ccc(-c2cc[c]cc2)cn1 + hydrogen atom ([H]) | 113.1
C-H: Fc1c[c]c(-c2ccccc2)cn1 + hydrogen atom ([H]) | 112.9
C-H: Fc1ccc(-c2c[c]ccc2)cn1 + hydrogen atom ([H]) | 112.8
C-H: Fc1ccc(-c2[c]cccc2)cn1 + hydrogen atom ([H]) | 112.7
C-H: Fc1ccc(-c2ccccc2)[c]n1 + hydrogen atom ([H]) | 108.2

### O=C(CCC(F)(F)F)OO

C-F: O=C(CC[C](F)F)OO + fluorine atom ([F]) | 127.7
C-H: O=C(C[CH]C(F)(F)F)OO + hydrogen atom ([H]) | 103.0
C-C: [CH2]CC(=O)OO + F[C](F)F | 100.6
O-H: [O]OC(=O)CCC(F)(F)F + hydrogen atom ([H]) | 97.3
C-H: O=C([CH]CC(F)(F)F)OO + hydrogen atom ([H]) | 95.6
C-C: [CH2]C(=O)OO + [CH2]C(F)(F)F | 88.4
C-O: O=[C]CCC(F)(F)F + [O]O | 82.3
O-O: [O]C(=O)CCC(F)(F)F + hydroxyl radical ([OH]) | 46.3

### CC#CC=CN(C)C

C-C: [C]#CC + [CH]=CN(C)C | 139.6
C-C: methyl radical ([CH3]) + [C]#CC=CN(C)C | 109.9
C-H: CC#CC=[C]N(C)C + hydrogen atom ([H]) | 106.3
C-H: CC#C[C]=CN(C)C + hydrogen atom ([H]) | 101.9
C-N: [CH]=CC#CC + C[N]C | 98.6
C-H: [CH2]N(C)C=CC#CC + hydrogen atom ([H]) | 90.5
C-H: [CH2]C#CC=CN(C)C + hydrogen atom ([H]) | 86.0
C-N: CC#CC=C[N]C + methyl radical ([CH3]) | 63.7

### CC(=O)NC1CCNC1

N-H: CC(=O)[N]C1CCNC1 + hydrogen atom ([H]) | 106.6
C-H: [CH2]C(=O)NC1CCNC1 + hydrogen atom ([H]) | 98.8
C-H: CC(=O)NC1[CH]CNC1 + hydrogen atom ([H]) | 98.5
C-N: acetyl radical (C[C]=O) + [NH]C1CCNC1 | 96.4
C-N: CC([NH])=O + [CH]1CCNC1 | 95.1
N-H: CC(=O)NC1CC[N]C1 + hydrogen atom ([H]) | 92.7
C-H: CC(=O)NC1C[CH]NC1 + hydrogen atom ([H]) | 90.9
C-H: CC(=O)NC1[CH]NCC1 + hydrogen atom ([H]) | 90.1
C-C: methyl radical ([CH3]) + O=[C]NC1CCNC1 | 88.1